# Enthalpies of isomers of C14H27BrN8O, computed (isolated molecules, 298.15 K, from a machine-learned potential, ±1.4 kJ/mol)

isomer                                              ΔH relative to the lowest isomer listed (kJ/mol)
CO/N=C(\Br)[C@@H]1CNCC[C@@H]1NCc1nnc(NN)n1C(C)(C)C  0
CO/N=C(/Br)[C@@H]1CNCC[C@H]1NCc1nnc(NN)n1C(C)(C)C   3
CO/N=C(\Br)[C@@H]1CNCC[C@H]1NCc1nnc(NN)n1C(C)(C)C   6
CO/N=C(/Br)[C@@H]1CNCC[C@@H]1NCc1nnc(NN)n1C(C)(C)C  24